**Isomers (calculated, gas phase, 298.15 K, ±2 kJ/mol)**

**C10H17NO3**

| isomer | enthalpy above the lowest of these (kJ/mol) |
| --- | --- |
| COC(=O)CN[C@H]1CC[C@@H]2CCO[C@@H]21 | 128.8 |
| COC(=O)C1(NC(C)=O)CCCCC1 | 0.0 |
| COC(=O)CN(C)[C@H]1C[C@@H]2CC[C@@H]2O1 | 217.4 |
| O=C(O)[C@]1(CO)CCN[C@H]2CCC[C@H]21 | 48.2 |
| COC(=O)[C@H]1C[C@@H]1C[C@H]1N[C@@H](C)CO1 | 181.2 |
| NC[C@]1(C(=O)O)CO[C@@H]2CCC[C@@H]2C1 | 58.7 |
| COC(=O)CO[C@H]1C[C@@H]2CCCN[C@@H]21 | 210.1 |
| COC(=O)N1CCC[C@H]2CCOC[C@H]21 | 77.7 |
| OCCO/N=C/[C@]12CCC[C@H]1CCO2 | 307.6 |
| CC(=O)[C@H]1[C@H](C(=O)O)CCN(C)[C@@H]1C | 43.0 |
| CC(=O)[C@H]1CCCCCC[C@@H]1[N+](=O)[O-] | 339.1 |
| CC(=O)N[C@]12CCCC[C@H]1[C@@H](O)CO2 | 48.3 |

**C9H12N4**

| isomer | enthalpy above the lowest of these (kJ/mol) |
| --- | --- |
| c1nnc2c(n1)C[C@H]1CCC[C@H]1N2 | 0.0 |
| c1cnc2c(n1)CCN[C@H]1CN[C@@H]21 | 60.5 |
| C(=N\c1cccnn1)/[C@H]1CCNC1 | 113.3 |
| c1nnc2c(n1)[C@H]1NCC[C@H]1CC2 | 35.5 |